Isomers, calculated (isolated molecules, 298.15 K, ±1.5 kJ/mol)

C7H13NO2

isomer: ΔH relative to the lowest isomer listed (kJ/mol)
CC1CCN(C(=O)O)CC1: 0.0
C=CC[C@H](N)COC(C)=O: 129.3

C15H27NS

C1CCN[C@H]2CCCC[C@@H]3CSCC[C@]32CC1: 0.0
C1CCN[C@H]2CCCC[C@H]3CSCC[C@]32CC1: 12.5
C1CCN[C@H]2CCCC[C@@H]3CSCC[C@@]32CC1: 12.6
C1CCN[C@H]2CCCC[C@H]3CSCC[C@@]32CC1: 23.6